One bond to hydrogen stretched or pressed: computed positions (Å) and forces (eV/Å, ±0.009); atoms in the order of the SMILES, hydrogens last

| molecule | bond | relaxed length (Å) | length (Å) | force on H, away from its neighbour (eV/Å) | energy above the relaxed shape (eV) |
| --- | --- | --- | --- | --- | --- |
| CC(=O)NC1C=CNC=C1 | C1–H12 | 1.089 | 0.958 | 6.426 | 0.369 |

CC(=O)NC1C=CNC=C1

Positions:
C1 -2.995 0.500 1.381
C2 -2.110 -0.334 0.486
O3 -2.418 -1.465 0.150
N4 -0.956 0.262 0.082
C5 0.062 -0.458 -0.689
C6 1.027 -1.171 0.216
C7 2.290 -0.758 0.385
N8 2.813 0.317 -0.313
C9 2.070 0.858 -1.344
C10 0.797 0.505 -1.573
H11 -2.673 1.536 1.454
H12 -2.996 0.110 2.256
H13 -4.010 0.460 0.997
H14 -0.692 1.141 0.492
H15 -0.504 -1.179 -1.277
H16 0.665 -2.017 0.784
H17 2.969 -1.242 1.071
H18 3.805 0.454 -0.315
H19 2.585 1.578 -1.962
H20 0.268 0.958 -2.398

Forces:
C1 -0.029 2.481 -5.582
C2 0.026 0.096 -0.111
O3 -0.001 -0.017 0.024
N4 -0.016 -0.012 0.013
C5 0.013 0.010 -0.009
C6 0.035 -0.021 0.023
C7 -0.022 0.003 -0.020
N8 -0.008 0.005 0.012
C9 -0.006 -0.013 -0.013
C10 -0.005 -0.004 0.003
H11 -0.002 0.042 -0.096
H12 -0.007 -2.624 5.866
H13 0.021 0.051 -0.098
H14 -0.006 -0.009 -0.011
H15 -0.008 -0.007 -0.002
H16 -0.002 0.015 -0.010
H17 0.005 -0.003 0.005
H18 0.006 -0.004 0.005
H19 0.007 0.005 0.002
H20 0.000 0.005 -0.001